**Reaction enthalpies from bond strengths (computed, isolated molecules, 298.15 K, bond dissociation enthalpies in kJ/mol, from a machine-learned potential, ±3 kJ/mol)**

O=C(O)CC(=O)N=COc1ccccc1 + N (ammonia) → NC(=O)CC(=O)O + N=COc1ccccc1: ΔH -26.0 kJ/mol
  broken: C-N in O=C(O)CC(=O)N=COc1ccccc1 362.1, N-H in N (ammonia) 448.6
  formed: C-N in NC(=O)CC(=O)O 426.9, N-H in N=COc1ccccc1 409.8

O=C(O)CC(=O)N=Cc1ccc(F)cc1 + C (methane) → CC(=O)CC(=O)O + N=Cc1ccc(F)cc1: ΔH 30.9 kJ/mol
  broken: C-N in O=C(O)CC(=O)N=Cc1ccc(F)cc1 336.7, C-H in C (methane) 438.0
  formed: C-C in CC(=O)CC(=O)O 359.8, N-H in N=Cc1ccc(F)cc1 384.0